Reaction thermochemistry (calculated, isolated molecules, 298.15 K, ±3 kJ/mol)

| reaction | type | heat of reaction (kJ/mol) |
| --- | --- | --- |
| CC(=O)C(=O)CS + methane (C) → acetone (CC(C)=O) + O=CCS | exchange of groups with methane | 19.4 |
| CC(=O)C(=O)CS + methylamine (CN) → CN=C(CS)C(C)=O + water (O) | imine formation with methylamine | -20.7 |
| CS(=O)(=O)C1CCNC1 + chlorine (ClCl) → CS(=O)(=O)C1(Cl)CCNC1 + hydrogen chloride (Cl) | chlorination of a saturated carbon | -115.3 |
| CS(=O)(=O)C1CCNC1 + chlorine (ClCl) → CS(=O)(=O)C1CNC(Cl)C1 + hydrogen chloride (Cl) | chlorination of a saturated carbon | -148.7 |
| CC(=O)Oc1cccc(NCN)c1 + nitric acid (O[N+](=O)[O-]) → CC(=O)Oc1ccc([N+](=O)[O-])c(NCN)c1 + water (O) | nitration of the aromatic ring with nitric acid | -135.2 |
| CC(=O)Oc1cccc(NCN)c1 + water (O) → acetic acid (CC(=O)O) + NCNc1cccc(O)c1 | hydrolysis of the C(=O)-O bond | -6.8 |
| N#CC(CB(O)O)C(F)F + chlorine (ClCl) → N#CC(CB(O)O)C(F)(F)Cl + hydrogen chloride (Cl) | chlorination of a saturated carbon | -120.2 |
| N#CC(CB(O)O)C(F)F + methane (C) → CC(C#N)CB(O)O + FCF | exchange of groups with methane | 19.9 |
| COC(=O)CCl + water (O) → methanol (CO) + O=C(O)CCl | hydrolysis of the C(=O)-O bond | 21.8 |
| COC(=O)CCl + chlorine (ClCl) → COC(=O)C(Cl)Cl + hydrogen chloride (Cl) | chlorination of a saturated carbon | -98.8 |
| ClN1CCOCC1 + chlorine (ClCl) → ClC1COCCN1Cl + hydrogen chloride (Cl) | chlorination of a saturated carbon | -111.9 |
| ClN1CCOCC1 + chlorine (ClCl) → ClC1CN(Cl)CCO1 + hydrogen chloride (Cl) | chlorination of a saturated carbon | -131.1 |